## Computed enthalpies of isomers of C11H10O4 (gas phase, 298.15 K, ±1 kJ/mol)

isomer: ΔH relative to the lowest isomer listed (kJ/mol)
C=C/C=C(/C(=O)CC(=O)O)c1ccco1: 0
C=C/C=C(\C(=O)CC(=O)O)c1ccco1: 6